Vibrations (calculated, isolated molecules, harmonic)

C[C@@H]1C[C@H](CN)OC1=O, C6H11NO2:

Frequencies (harmonic, cm-1): 68, 86, 168, 208, 242, 252, 294, 311, 375, 512, 560, 612, 648, 725, 787, 865, 887, 914, 952, 971, 1009, 1061, 1070, 1133, 1152, 1168, 1182, 1220, 1233, 1285, 1326, 1335, 1366, 1386, 1418, 1421, 1435, 1502, 1504, 1506, 1508, 1657, 1845, 3006, 3025, 3045, 3047, 3069, 3077, 3123, 3129, 3137, 3516, 3603
Zero-point energy: 108.6 kcal/mol
Entropy at 298.15 K (vibrations below 60 cm^-1 counted as 60): 389.5 J/(mol K)
Rotational constants (GHz): 2.715, 1.219, 1.035

O=C(O)CC(=O)CCC(=O)CO, C7H10O5:

Frequencies (harmonic, cm-1): 14, 33, 38, 53, 89, 133, 142, 207, 266, 289, 347, 397, 407, 438, 473, 493, 523, 615, 657, 661, 678, 774, 838, 860, 895, 941, 1002, 1019, 1047, 1101, 1142, 1156, 1168, 1213, 1231, 1256, 1276, 1307, 1318, 1392, 1406, 1413, 1450, 1454, 1460, 1464, 1493, 1770, 1778, 1815, 3010, 3044, 3052, 3058, 3066, 3104, 3112, 3132, 3726, 3768
Zero-point energy: 107.9 kcal/mol
Entropy at 298.15 K (vibrations below 60 cm^-1 counted as 60): 476.7 J/(mol K)
Rotational constants (GHz): 2.821, 0.366, 0.357

C=CC[C@@]12[C@@H](C[C@@H]3CC[C@@H]3C(F)(F)F)CC[C@@H]1[C@@H](F)SN2CCO, C17H25F4NOS:

Frequencies (harmonic, cm-1): 17, 25, 48, 60, 63, 74, 87, 92, 109, 117, 144, 146, 159, 187, 194, 212, 222, 235, 260, 280, 302, 336, 345, 359, 373, 399, 408, 424, 441, 462, 481, 515, 521, 536, 561, 587, 599, 601, 634, 662, 671, 718, 734, 774, 777, 804, 821, 864, 882, 896, 904, 911, 924, 936, 945, 956, 959, 965, 970, 992, 1007, 1019, 1027, 1034, 1050, 1063, 1070, 1076, 1098, 1105, 1117, 1128, 1140, 1147, 1154, 1168, 1189, 1197, 1199, 1217, 1234, 1242, 1244, 1245, 1264, 1269, 1275, 1280, 1280, 1293, 1296, 1306, 1313, 1322, 1330, 1340, 1347, 1355, 1356, 1369, 1380, 1383, 1391, 1414, 1431, 1436, 1462, 1478, 1486, 1490, 1493, 1501, 1508, 1510, 1517, 1692, 2959, 3009, 3025, 3037, 3055, 3060, 3067, 3070, 3072, 3079, 3080, 3084, 3085, 3092, 3098, 3099, 3104, 3110, 3114, 3124, 3141, 3147, 3184, 3235, 3740
Zero-point energy: 256.3 kcal/mol
Entropy at 298.15 K (vibrations below 60 cm^-1 counted as 60): 675.2 J/(mol K)
Rotational constants (GHz): 0.391, 0.122, 0.114

C=CC[C@@]12[C@@H](C[C@@H]3CC[C@H]3C(F)(F)F)CC[C@@H]1[C@H](F)SN2CCO, C17H25F4NOS:

Frequencies (harmonic, cm-1): 14, 29, 37, 46, 51, 68, 70, 83, 89, 102, 135, 140, 158, 177, 182, 211, 215, 219, 252, 253, 282, 302, 344, 363, 372, 383, 406, 414, 429, 435, 468, 473, 526, 535, 559, 584, 593, 624, 639, 659, 695, 707, 720, 765, 785, 797, 815, 840, 872, 884, 899, 916, 924, 931, 940, 944, 956, 959, 986, 992, 1014, 1019, 1036, 1049, 1062, 1084, 1093, 1098, 1105, 1111, 1126, 1130, 1139, 1144, 1162, 1174, 1193, 1204, 1215, 1228, 1235, 1238, 1250, 1256, 1261, 1268, 1275, 1278, 1284, 1289, 1302, 1310, 1319, 1326, 1330, 1338, 1349, 1353, 1372, 1375, 1381, 1381, 1388, 1402, 1438, 1441, 1458, 1480, 1482, 1489, 1496, 1497, 1513, 1517, 1518, 1691, 3004, 3010, 3010, 3020, 3044, 3051, 3059, 3064, 3070, 3078, 3081, 3085, 3087, 3087, 3098, 3102, 3108, 3119, 3129, 3137, 3138, 3148, 3149, 3234, 3769
Zero-point energy: 256.0 kcal/mol
Entropy at 298.15 K (vibrations below 60 cm^-1 counted as 60): 688.5 J/(mol K)
Rotational constants (GHz): 0.366, 0.116, 0.110

C=CC[C@@]12[C@@H](C[C@H]3CC[C@@H]3C(F)(F)F)CC[C@@H]1[C@H](F)SN2CCO, C17H25F4NOS:

Frequencies (harmonic, cm-1): 20, 36, 45, 50, 60, 63, 69, 96, 98, 120, 130, 141, 157, 182, 199, 212, 218, 228, 253, 268, 282, 308, 329, 352, 371, 383, 400, 414, 422, 429, 450, 493, 525, 540, 559, 577, 597, 607, 647, 654, 670, 697, 725, 754, 804, 810, 822, 865, 879, 894, 902, 918, 926, 938, 941, 943, 961, 979, 988, 1014, 1017, 1023, 1027, 1049, 1067, 1079, 1085, 1099, 1113, 1116, 1125, 1133, 1144, 1152, 1160, 1170, 1188, 1198, 1200, 1216, 1220, 1243, 1246, 1253, 1264, 1274, 1282, 1282, 1285, 1294, 1299, 1315, 1317, 1324, 1332, 1340, 1343, 1363, 1367, 1371, 1378, 1385, 1391, 1400, 1428, 1440, 1457, 1478, 1483, 1494, 1496, 1497, 1504, 1511, 1515, 1690, 2970, 2998, 3012, 3018, 3022, 3034, 3060, 3061, 3069, 3070, 3073, 3079, 3084, 3090, 3094, 3106, 3113, 3118, 3122, 3129, 3137, 3146, 3169, 3232, 3788
Zero-point energy: 256.1 kcal/mol
Entropy at 298.15 K (vibrations below 60 cm^-1 counted as 60): 684.9 J/(mol K)
Rotational constants (GHz): 0.346, 0.121, 0.114